**Reaction enthalpies from bond strengths, computed (gas phase, 298.15 K, bond dissociation enthalpies in kcal/mol, ±0.5 kcal/mol)**

NC(NC(=O)c1ccccc1)[N+](=O)[O-] + hydrogen sulfide (S) -> NS + O=C(NC[N+](=O)[O-])c1ccccc1: ΔH 15.1 kcal/mol
  broken: N-C in NC(NC(=O)c1ccccc1)[N+](=O)[O-] 78.2, S-H in hydrogen sulfide (S) 90.9
  formed: N-S in NS 66.6, C-H in O=C(NC[N+](=O)[O-])c1ccccc1 87.4

O=C(Cn1nccn1)c1nnon1 + chloromethane (CCl) -> methane (C) + O=C(c1nnon1)C(Cl)n1nccn1: ΔH 1.0 kcal/mol
  broken: H-C in O=C(Cn1nccn1)c1nnon1 88.6, C-Cl in chloromethane (CCl) 83.6
  formed: H-C in methane (C) 104.7, C-Cl in O=C(c1nnon1)C(Cl)n1nccn1 66.5

FC1COC(Br)C1 + hydrogen chloride (Cl) -> ClC1COC(Br)C1 + hydrogen fluoride (F): ΔH -3.2 kcal/mol
  broken: C-F in FC1COC(Br)C1 111.8, Cl-H in hydrogen chloride (Cl) 103.0
  formed: C-Cl in ClC1COC(Br)C1 81.7, F-H in hydrogen fluoride (F) 136.3

CP(C)CCCCCl + hydrogen chloride (Cl) -> CP(C)CCCl + chloroethane (CCCl): ΔH 5.8 kcal/mol
  broken: C-C in CP(C)CCCCCl 87.5, Cl-H in hydrogen chloride (Cl) 103.0
  formed: C-Cl in CP(C)CCCl 83.2, C-H in chloroethane (CCCl) 101.5